**Acidities, computed (gas phase, 298.15 K, ±1.8 kJ/mol)**

OCCC=NCF

| ion formed | atom | deprotonation enthalpy (kJ/mol) |
| --- | --- | --- |
| [O-]CCC=NCF | O | 1552 |

OCCC=NCS

| ion formed | atom | deprotonation enthalpy (kJ/mol) |
| --- | --- | --- |
| OCCC=NC[S-] | S | 1449 |

OCCN=CCBr

| ion formed | atom | deprotonation enthalpy (kJ/mol) |
| --- | --- | --- |
| [O-]CCN=CCBr | O | 1533 |

OCCN=CCF

| ion formed | atom | deprotonation enthalpy (kJ/mol) |
| --- | --- | --- |
| [O-]CCN=CCF | O | 1538 |

OCCN=CCS

| ion formed | atom | deprotonation enthalpy (kJ/mol) |
| --- | --- | --- |
| OCCN=CC[S-] | S | 1441 |
| [O-]CCN=CCS | O | 1545 |

OCN=CCBr

| ion formed | atom | deprotonation enthalpy (kJ/mol) |
| --- | --- | --- |
| [O-]CN=CCBr | O | 1502 |